**Calculated tautomeric equilibria (isolated molecules, 298.15 K, ±1.4 to 3 kJ/mol)**

| tautomer A | tautomer B | ΔH (A to B) (kJ/mol) | ΔG (A to B) (kJ/mol) | B at equilibrium (%) |
| --- | --- | --- | --- | --- |
| C#Cc1cccc(N=C(O)C=C(O)OC)c1 | C#Cc1cccc(NC(=O)CC(=O)OC)c1 | -95.8 | -99.1 | >99 |
| C#Cc1cccc(N=C(O)CC(=O)OC)c1 | C#Cc1cccc(NC(=O)CC(=O)OC)c1 | -52.2 | -53.0 | >99 |
| C#Cc1cccc(NC(O)=CC(=O)OC)c1 | C#Cc1cccc(NC(=O)CC(=O)OC)c1 | -36.9 | -40.0 | >99 |
| C#Cc1cccc(NC(=O)C=C(O)OC)c1 | C#Cc1cccc(NC(=O)CC(=O)OC)c1 | -45.7 | -48.9 | >99 |
| O=C(C=C1C=CNC=C1)OCCl | O=C(Cc1ccncc1)OCCl | -46.9 | -46.5 | >99 |
| OC(=Cc1ccncc1)OCCl | O=C(Cc1ccncc1)OCCl | -84.6 | -85.2 | >99 |
| C=c1ccc2c(c1)C(C(=O)O)C=CC=2 | Cc1ccc2cccc(C(=O)O)c2c1 | -174.0 | -173.9 | >99 |
| C=c1ccc2cccc(=C(O)O)c2c1 | Cc1ccc2cccc(C(=O)O)c2c1 | -219.0 | -221.2 | >99 |
| Cc1ccc(C=C(O)C(=O)O)cc1 | Cc1ccc(CC(=O)C(=O)O)cc1 | 1.5 | -0.1 | 51 |
| Cc1ccc(S(=O)(=O)c2cnsc2)c(C(=N)O)c1 | Cc1ccc(S(=O)(=O)c2cnsc2)c(C(N)=O)c1 | -48.8 | -49.8 | >99 |
| [O-][N+](O)=CCCCl | O=[N+]([O-])CCCCl | -47.8 | -47.0 | >99 |